Computed interaction energies (gas phase, molecules kept rigid in the shapes that they have in contact, zero with the same shapes far apart, ±0.4 kJ/mol):

CC(C)(C)C=S and CN, S···N:

distance (Å)  energy (kJ/mol)
3.16          -10.2
3.36          -17.7
3.56          -19.5
3.76          -18.4
3.96          -16.2
4.26          -12.6
4.56          -9.4
5.06          -5.8
5.56          -3.6
6.56          -1.6
7.56          -0.9
9.56          -0.3

C/C=C/[N+](=O)[O-] and N#Cc1ccccc1, N···C:

distance (Å)  energy (kJ/mol)
2.81          -11.6
3.01          -22.9
3.21          -25.4
3.41          -24.1
3.61          -21.3
3.91          -16.7
4.21          -12.9
4.71          -8.5
5.21          -5.8
6.21          -3.3
7.21          -2.0
9.21          -1.0

[SiH4] and [H][H], Si···H:

distance (Å)  energy (kJ/mol)
3.03          -0.3
3.23          -1.3
3.43          -1.6
3.63          -1.5
3.83          -1.3
4.13          -0.9
4.43          -0.6
4.93          -0.3
5.43          -0.2
6.43          -0.1
7.43          0.0
9.43          0.0

CCCC(=O)Cl and O=c1cccc[nH]1, C···O:

distance (Å)  energy (kJ/mol)
2.43          -24.3
2.63          -37.1
2.83          -40.4
3.03          -38.6
3.23          -34.8
3.53          -28.0
3.83          -22.0
4.33          -14.5
4.83          -9.9
5.83          -4.9
6.83          -2.8
8.83          -1.2

[C-]#N and CCO, N···H:

distance (Å)  energy (kJ/mol)
1.38          -44.1
1.58          -73.1
1.78          -79.4
1.98          -75.9
2.18          -68.7
2.48          -56.7
2.78          -46.1
3.28          -32.9
3.78          -24.2
4.78          -14.5
5.78          -9.4
7.78          -5.2

C[NH3+] and c1ccccc1, H···C:

distance (Å)  energy (kJ/mol)
1.85          -51.2
2.05          -70.8
2.25          -75.5
2.45          -72.6
2.65          -66.4
2.95          -55.5
3.25          -45.4
3.75          -32.5
4.25          -23.7
5.25          -13.4
6.25          -7.8
8.25          -3.3